Effects of one substituent, computed (gas phase, 298.15 K, ±0.5 kcal/mol):

Bond dissociation enthalpy

substituent    molecule                  product                          bond dissociation enthalpy (kcal/mol)
H              COc1ccc(CC(C)=O)cc1       [CH2]c1ccc(OC)cc1 + C[C]=O       70.9
cyclopropyl    COc1ccc(CC(=O)CC2CC2)cc1  [CH2]c1ccc(OC)cc1 + O=[C]CC1CC1  71.7
methyl         CCC(=O)Cc1ccc(OC)cc1      CC[C]=O + [CH2]c1ccc(OC)cc1      71.3
hydroxymethyl  COc1ccc(CC(=O)CCO)cc1     [CH2]c1ccc(OC)cc1 + O=[C]CCO     72.7
hydroxy        COc1ccc(CC(=O)CO)cc1      [CH2]c1ccc(OC)cc1 + O=[C]CO      74.1

Deprotonation enthalpy

substituent  molecule               product                   deprotonation enthalpy (kcal/mol)
methoxy      COCNC(=O)CON=O         COC[N-]C(=O)CON=O         349.1
carbamoyl    NC(=O)CNC(=O)CON=O     NC(=O)C[N-]C(=O)CON=O     340.1
benzyl       O=NOCC(=O)NCCc1ccccc1  O=NOCC(=O)[N-]CCc1ccccc1  349.9
H            CNC(=O)CON=O           C[N-]C(=O)CON=O           352.6
chloro       O=NOCC(=O)NCCl         O=NOCC(=O)[N-]CCl         341.4

Oxidation of the sulfur atom with hydrogen peroxide with OO

substituent     molecule            product                     reaction enthalpy (kcal/mol)
tert-butyl      COC(=O)CSCC(C)(C)C  COC(=O)CS(=O)CC(C)(C)C + O  -50.5
carboxy         COC(=O)CSCC(=O)O    COC(=O)CS(=O)CC(=O)O + O    -51.7
2-hydroxyethyl  COC(=O)CSCCCO       COC(=O)CS(=O)CCCO + O       -53.1
isopropyl       COC(=O)CSCC(C)C     COC(=O)CS(=O)CC(C)C + O     -50.4
amino           COC(=O)CSCN         COC(=O)CS(=O)CN + O         -50.4